Computed geometry and vibrations (isolated molecules, Å, at the energy minimum)

**O=C(Nc1nnno1)c1cccnc1, C7H5N5O2**

Harmonic vibrations (cm^-1): 36, 43, 70, 94, 166, 202, 294, 326, 362, 390, 415, 484, 560, 606, 626, 672, 700, 716, 737, 767, 796, 842, 913, 948, 993, 1005, 1017, 1032, 1041, 1055, 1087, 1132, 1146, 1218, 1271, 1282, 1370, 1421, 1453, 1455, 1502, 1529, 1618, 1627, 1640, 1789, 3157, 3184, 3207, 3220, 3630
Zero-point energy: 340.0 kJ/mol
Entropy at 298.15 K (vibrations below 60 cm^-1 counted as 60): 440.3 J/(mol K)
Rotational constants (GHz): 2.549, 0.327, 0.293

19
O=C(Nc1nnno1)c1cccnc1 C7H5N5O2
O -1.547 -0.659 1.124
C -0.741 -0.088 0.434
N -1.016 1.127 -0.191
C -2.185 1.823 -0.109
N -2.449 2.858 -0.861
N -3.684 3.250 -0.426
N -4.132 2.538 0.488
O -3.124 1.520 0.753
C 0.621 -0.625 0.163
C 0.827 -1.991 0.343
C 2.087 -2.506 0.098
C 3.097 -1.634 -0.301
N 2.925 -0.320 -0.454
C 1.704 0.163 -0.224
H -0.380 1.483 -0.885
H 0.004 -2.611 0.666
H 2.293 -3.559 0.213
H 4.093 -2.006 -0.502
H 1.607 1.238 -0.328

**O=C(Nc1nnns1)[C@@]12CCCC[C@@H]1CCC2, C11H16N4OS**

Harmonic vibrations (cm^-1): 20, 40, 82, 94, 106, 135, 165, 186, 211, 242, 298, 324, 358, 370, 371, 433, 464, 485, 535, 582, 597, 598, 627, 665, 675, 717, 724, 760, 797, 810, 835, 853, 870, 903, 931, 937, 942, 947, 997, 1026, 1049, 1055, 1064, 1070, 1080, 1105, 1134, 1161, 1168, 1201, 1215, 1247, 1266, 1276, 1281, 1295, 1312, 1322, 1333, 1338, 1351, 1362, 1370, 1378, 1383, 1395, 1406, 1454, 1490, 1492, 1493, 1495, 1503, 1510, 1525, 1547, 1743, 3018, 3029, 3030, 3035, 3038, 3050, 3059, 3069, 3071, 3080, 3082, 3083, 3091, 3100, 3120, 3628
Zero-point energy: 718.8 kJ/mol
Entropy at 298.15 K (vibrations below 60 cm^-1 counted as 60): 509.1 J/(mol K)
Rotational constants (GHz): 0.970, 0.244, 0.230

33
O=C(Nc1nnns1)[C@@]12CCCC[C@@H]1CCC2 C11H16N4OS
O 1.426 -0.265 -1.640
C 0.923 0.470 -0.812
N 1.045 1.837 -0.950
C 1.706 2.415 -2.001
N 1.809 3.717 -2.102
N 2.497 4.052 -3.224
N 2.900 3.079 -3.942
S 2.459 1.590 -3.285
C 0.162 0.011 0.414
C -1.280 0.542 0.379
C -2.107 -0.134 -0.709
C -2.161 -1.639 -0.471
C -0.758 -2.236 -0.442
C 0.174 -1.523 0.535
C -0.129 -1.771 2.020
C 0.383 -0.527 2.780
C 0.885 0.450 1.701
H 0.663 2.466 -0.264
H -1.738 0.347 1.352
H -1.285 1.627 0.252
H -3.113 0.289 -0.725
H -1.663 0.066 -1.689
H -2.678 -1.829 0.474
H -2.749 -2.125 -1.250
H -0.803 -3.297 -0.185
H -0.324 -2.170 -1.441
H 1.197 -1.847 0.330
H -1.202 -1.893 2.174
H 0.343 -2.689 2.362
H -0.417 -0.075 3.364
H 1.181 -0.772 3.477
H 0.691 1.493 1.959
H 1.962 0.340 1.562

**O=C(Nc1nnns1)[C@@H]1C[C@@H]2C[C@@H]3CCS[C@@H]3[C@@H]2O1, C11H14N4O2S2**

Harmonic vibrations (cm^-1): 36, 45, 63, 86, 118, 124, 143, 170, 206, 242, 258, 315, 346, 359, 379, 394, 447, 468, 512, 545, 570, 591, 615, 654, 669, 696, 706, 712, 721, 751, 778, 805, 831, 845, 859, 881, 890, 926, 937, 945, 981, 994, 1000, 1024, 1037, 1066, 1076, 1077, 1091, 1102, 1141, 1152, 1181, 1205, 1208, 1239, 1245, 1252, 1280, 1286, 1297, 1304, 1320, 1325, 1337, 1345, 1346, 1352, 1364, 1367, 1377, 1388, 1463, 1480, 1497, 1500, 1507, 1558, 1744, 3046, 3053, 3057, 3058, 3059, 3067, 3075, 3078, 3087, 3103, 3110, 3130, 3133, 3335
Zero-point energy: 679.1 kJ/mol
Entropy at 298.15 K (vibrations below 60 cm^-1 counted as 60): 525.4 J/(mol K)
Rotational constants (GHz): 0.506, 0.293, 0.223

33
O=C(Nc1nnns1)[C@@H]1C[C@@H]2C[C@@H]3CCS[C@@H]3[C@@H]2O1 C11H14N4O2S2
O -1.557 1.698 2.231
C -1.549 0.830 1.378
N -1.549 1.114 0.042
C -1.428 2.398 -0.414
N -1.271 2.658 -1.691
N -1.150 3.995 -1.892
N -1.210 4.725 -0.847
S -1.422 3.805 0.548
C -1.545 -0.652 1.726
C -0.346 -1.051 2.592
C 0.663 -1.537 1.555
C 1.464 -0.419 0.874
C 1.644 -0.839 -0.591
C 1.579 0.312 -1.605
C 0.830 -0.178 -2.837
S -0.550 -1.156 -2.189
C 0.497 -1.854 -0.878
C -0.226 -2.124 0.452
O -1.486 -1.448 0.555
H -1.472 0.356 -0.640
H -2.490 -0.845 2.236
H -0.638 -1.861 3.258
H 0.010 -0.218 3.194
H 1.330 -2.297 1.960
H 2.413 -0.241 1.378
H 0.908 0.520 0.917
H 2.590 -1.370 -0.705
H 2.573 0.674 -1.869
H 1.029 1.151 -1.179
H 1.454 -0.802 -3.475
H 0.416 0.638 -3.425
H 0.911 -2.793 -1.243
H -0.421 -3.189 0.582

**O=C(Nc1nnns1)[C@@H]1C[C@@H]2C[C@@H]3CCS[C@H]3[C@H]2O1, C11H14N4O2S2**

Harmonic vibrations (cm^-1): 23, 28, 49, 75, 102, 107, 120, 129, 197, 213, 262, 321, 326, 338, 354, 377, 415, 473, 498, 512, 554, 589, 599, 610, 665, 676, 681, 690, 714, 723, 735, 741, 798, 820, 870, 889, 896, 939, 949, 960, 987, 996, 1010, 1023, 1056, 1071, 1082, 1105, 1116, 1140, 1153, 1178, 1188, 1208, 1210, 1226, 1259, 1266, 1279, 1282, 1292, 1299, 1308, 1320, 1335, 1341, 1351, 1373, 1385, 1422, 1440, 1460, 1463, 1492, 1500, 1510, 1511, 1554, 1753, 2957, 3008, 3021, 3035, 3050, 3055, 3073, 3080, 3082, 3107, 3120, 3137, 3144, 3580
Zero-point energy: 678.3 kJ/mol
Entropy at 298.15 K (vibrations below 60 cm^-1 counted as 60): 541.3 J/(mol K)
Rotational constants (GHz): 0.764, 0.140, 0.125

33
O=C(Nc1nnns1)[C@@H]1C[C@@H]2C[C@@H]3CCS[C@H]3[C@H]2O1 C11H14N4O2S2
O 0.302 2.462 -3.085
C 0.729 1.560 -2.391
N 2.009 1.542 -1.915
C 2.900 2.548 -2.184
N 4.123 2.520 -1.715
N 4.806 3.625 -2.109
N 4.159 4.452 -2.833
S 2.581 3.936 -3.116
C -0.120 0.372 -1.990
C -1.456 0.829 -1.315
C -1.528 -0.218 -0.222
C -2.260 -0.297 1.125
C -1.492 -1.531 1.643
C -1.478 -2.157 3.020
C -0.376 -3.244 2.920
S 0.800 -2.801 1.551
C -0.015 -1.203 1.386
C -0.065 -0.272 0.168
O 0.592 -0.490 -1.075
H 2.309 0.750 -1.365
H -0.315 -0.203 -2.895
H -2.274 0.815 -2.029
H -1.356 1.839 -0.919
H -1.725 -1.171 -0.723
H -2.088 0.589 1.740
H -3.331 -0.464 1.037
H -1.748 -2.339 0.950
H -1.213 -1.419 3.779
H -2.427 -2.610 3.301
H -0.804 -4.212 2.669
H 0.182 -3.341 3.846
H 0.343 -0.589 2.216
H 0.237 0.721 0.530

**O=C(Nc1nnns1)N[C@@]12CCCC[C@@H]1CCNCC2, C12H20N6OS**

Harmonic vibrations (cm^-1): 23, 37, 67, 71, 101, 107, 129, 160, 173, 234, 251, 263, 274, 295, 305, 321, 328, 365, 376, 389, 408, 435, 471, 495, 502, 529, 560, 589, 590, 628, 664, 706, 713, 751, 772, 783, 798, 811, 844, 860, 884, 888, 924, 937, 952, 967, 1000, 1012, 1018, 1023, 1048, 1064, 1079, 1101, 1103, 1111, 1132, 1165, 1176, 1188, 1205, 1212, 1231, 1250, 1276, 1282, 1287, 1296, 1309, 1332, 1343, 1357, 1364, 1368, 1372, 1386, 1389, 1393, 1409, 1417, 1434, 1446, 1480, 1485, 1491, 1496, 1498, 1500, 1508, 1510, 1513, 1557, 1563, 1754, 2925, 2938, 2986, 3017, 3024, 3030, 3039, 3042, 3060, 3068, 3074, 3082, 3086, 3086, 3090, 3110, 3114, 3540, 3625, 3635
Zero-point energy: 886.6 kJ/mol
Entropy at 298.15 K (vibrations below 60 cm^-1 counted as 60): 567.7 J/(mol K)
Rotational constants (GHz): 0.665, 0.156, 0.143

40
O=C(Nc1nnns1)N[C@@]12CCCC[C@@H]1CCNCC2 C12H20N6OS
O -2.152 -1.772 -0.142
C -2.101 -0.562 -0.288
N -3.262 0.154 -0.573
C -4.476 -0.461 -0.688
N -5.557 0.233 -0.953
N -6.641 -0.584 -1.019
N -6.419 -1.823 -0.821
S -4.787 -2.126 -0.519
N -0.990 0.200 -0.200
C 0.365 -0.296 0.113
C 0.786 -1.379 -0.893
C 0.888 -0.878 -2.326
C 1.860 0.292 -2.404
C 1.396 1.406 -1.475
C 1.269 0.950 -0.014
C 2.635 0.770 0.662
C 2.638 1.211 2.122
N 1.949 0.280 3.000
C 0.539 0.051 2.695
C 0.376 -0.911 1.523
H -3.263 1.151 -0.704
H -1.093 1.192 -0.319
H 0.094 -2.215 -0.811
H 1.767 -1.743 -0.578
H 1.210 -1.694 -2.973
H -0.096 -0.561 -2.683
H 2.858 -0.045 -2.111
H 1.938 0.667 -3.425
H 0.430 1.770 -1.838
H 2.078 2.257 -1.514
H 0.768 1.760 0.530
H 3.362 1.389 0.132
H 2.989 -0.260 0.593
H 2.209 2.225 2.166
H 3.669 1.281 2.472
H 2.036 0.605 3.953
H 0.097 -0.409 3.578
H -0.017 0.985 2.515
H 1.194 -1.628 1.590
H -0.546 -1.481 1.628

**O=C(Nc1nnns1)N[C@@]12CCCC[C@H]1CCNCC2, C12H20N6OS**

Harmonic vibrations (cm^-1): 24, 31, 69, 76, 109, 112, 126, 148, 194, 229, 250, 254, 282, 296, 312, 339, 356, 364, 387, 413, 437, 451, 466, 506, 524, 546, 581, 590, 592, 655, 665, 702, 713, 749, 771, 785, 816, 825, 831, 858, 885, 891, 913, 945, 959, 969, 993, 1007, 1021, 1027, 1045, 1070, 1086, 1103, 1108, 1133, 1139, 1148, 1176, 1188, 1201, 1241, 1246, 1249, 1271, 1285, 1292, 1297, 1310, 1319, 1341, 1358, 1366, 1373, 1377, 1381, 1393, 1399, 1402, 1404, 1424, 1454, 1480, 1481, 1488, 1491, 1494, 1499, 1506, 1508, 1525, 1558, 1574, 1760, 2982, 2987, 3005, 3015, 3018, 3022, 3025, 3038, 3045, 3058, 3060, 3070, 3078, 3082, 3087, 3092, 3133, 3514, 3552, 3626
Zero-point energy: 888.1 kJ/mol
Entropy at 298.15 K (vibrations below 60 cm^-1 counted as 60): 562.0 J/(mol K)
Rotational constants (GHz): 0.584, 0.185, 0.164

40
O=C(Nc1nnns1)N[C@@]12CCCC[C@H]1CCNCC2 C12H20N6OS
O -1.112 2.149 -0.895
C -0.779 1.657 0.169
N -1.178 2.252 1.362
C -1.950 3.378 1.384
N -2.308 3.930 2.519
N -3.075 5.028 2.291
N -3.298 5.309 1.068
S -2.553 4.211 0.027
N -0.009 0.551 0.355
C 0.257 -0.406 -0.733
C 0.938 0.281 -1.927
C 2.292 0.889 -1.595
C 3.238 -0.175 -1.059
C 2.609 -0.887 0.129
C 1.233 -1.480 -0.187
C 0.766 -2.284 1.031
C -0.656 -2.823 1.017
N -1.619 -1.725 1.102
C -2.139 -1.267 -0.187
C -1.050 -1.048 -1.234
H -0.861 1.912 2.254
H -0.227 0.064 1.216
H 1.068 -0.492 -2.692
H 0.266 1.031 -2.334
H 2.164 1.678 -0.850
H 2.706 1.359 -2.487
H 3.447 -0.902 -1.849
H 4.193 0.265 -0.770
H 2.504 -0.182 0.959
H 3.261 -1.690 0.481
H 1.352 -2.182 -1.020
H 1.464 -3.117 1.150
H 0.873 -1.673 1.933
H -0.788 -3.459 1.892
H -0.828 -3.455 0.137
H -2.396 -1.993 1.689
H -2.668 -0.328 -0.011
H -2.869 -1.970 -0.608
H -0.791 -1.994 -1.714
H -1.477 -0.413 -2.011